**Interaction energies (computed, isolated molecules, molecules kept rigid in the shapes that they have in contact, zero with the same shapes far apart, ±0.1 kcal/mol)**

**OCC[C@@H](O)S and acetamide, CC(N)=O, H···O**

distance (Å): energy (kcal/mol)
1.34: -6.4
1.54: -16.7
1.74: -18.9
1.94: -17.8
2.14: -15.5
2.44: -11.8
2.74: -8.9
3.24: -5.5
3.74: -3.6
4.74: -1.7
5.74: -0.9
7.74: -0.4

**C[C@@H](O)F and trimethylamine, CN(C)C, H···N**

1.40: -3.7
1.60: -10.4
1.80: -11.8
2.00: -11.1
2.20: -9.5
2.50: -7.1
2.80: -5.1
3.30: -2.9
3.80: -1.7
4.80: -0.7
5.80: -0.3
7.80: -0.1

**CC#CCF and acetaldehyde, CC=O, C···C**

2.93: -2.9
3.13: -4.7
3.33: -5.1
3.53: -4.9
3.73: -4.4
4.03: -3.5
4.33: -2.8
4.83: -1.9
5.33: -1.3
6.33: -0.7
7.33: -0.4
9.33: -0.2